## Conformers, computed (gas phase, atoms numbered as in the SMILES, hydrogens last, ±0.004 eV)

### CS(=O)(=O)C(O)(O)CCC#N

| conformer | shape | relative energy (eV) |
| --- | --- | --- |
| 1 | C1-S2-C5-O6 -34°; S2-C5-O6-H15 -176°; S2-C5-O7-H16 44°; S2-C5-C8-C9 163°; C5-C8-C9-C10 58°; hydrogen bond O7-H···O3 2.15 Å | 0.000 |
| 2 | C1-S2-C5-O6 -47°; S2-C5-O6-H15 -65°; S2-C5-O7-H16 40°; S2-C5-C8-C9 174°; C5-C8-C9-C10 177°; hydrogen bond O7-H···O4 2.22 Å | 0.025 |
| 3 | C1-S2-C5-O6 172°; S2-C5-O6-H15 -44°; S2-C5-O7-H16 58°; S2-C5-C8-C9 -72°; C5-C8-C9-C10 -180°; hydrogen bond O6-H···O3 2.30 Å | 0.041 |
| 4 | C1-S2-C5-O6 -61°; S2-C5-O6-H15 -50°; S2-C5-O7-H16 47°; S2-C5-C8-C9 55°; C5-C8-C9-C10 -96°; hydrogen bond O6-H···O4 2.28 Å | 0.068 |
| 5 | C1-S2-C5-O6 -142°; S2-C5-O6-H15 37°; S2-C5-O7-H16 -180°; S2-C5-C8-C9 -69°; C5-C8-C9-C10 -70°; hydrogen bond O6-H···O4 2.06 Å | 0.084 |

### COC(=O)[C@@H](O)C#N

| conformer | shape | relative energy (eV) |
| --- | --- | --- |
| 1 | C1-O2-C3-O4 -3°; O2-C3-C5-O6 170°; C3-C5-O6-H13 17°; hydrogen bond O6-H···O4 2.08 Å | 0.000 |
| 2 | C1-O2-C3-O4 1°; O2-C3-C5-O6 -37°; C3-C5-O6-H13 48° | 0.105 |
| 3 | C1-O2-C3-O4 177°; O2-C3-C5-O6 169°; C3-C5-O6-H13 14°; hydrogen bond O6-H···O4 1.99 Å | 0.306 |